Calculated bonds broken and formed (isolated molecules, 298.15 K, bond dissociation enthalpies in kcal/mol, ±0.6 kcal/mol)

CCNS(=O)(=O)c1cccc(CC)c1 + N → CCNS(=O)(=O)c1cccc(N)c1 + CC: ΔH 4.0 kcal/mol
  broken: C-C in CCNS(=O)(=O)c1cccc(CC)c1 103.1, N-H in N 107.2
  formed: C-N in CCNS(=O)(=O)c1cccc(N)c1 105.3, C-H in CC 101.0